# Geometry (computed, isolated molecules, Å, at the energy minimum)

## O=C(Cc1cccs1)SCc1ccco1, C11H10O2S2

25
O=C(Cc1cccs1)SCc1ccco1
H -0.0050 1.1628 -2.8720
H 0.1110 -0.4073 2.7367
C 0.6902 4.2542 -1.8248
H -3.4539 -3.6803 0.6761
C -0.3855 -2.9525 1.6255
C 0.0206 3.3647 -2.6154
H -0.7135 3.6573 -3.3494
C -1.2903 -3.9583 1.1557
C 0.4070 2.0210 -2.3619
H -1.5986 0.0626 2.5961
C 1.2877 0.1057 0.4166
C 1.9631 0.6685 -0.8269
C -0.7635 -0.4195 2.0924
C -1.1074 -1.8067 1.7169
H -1.0785 -4.9951 0.9654
H 3.0145 0.7982 -0.5725
S 1.7861 3.4641 -0.7760
H 1.9114 -0.1240 -1.5765
S -0.3890 0.6308 0.6542
O 1.8529 -0.6651 1.1532
O -2.3974 -2.0283 1.3337
H 0.6042 5.3272 -1.8099
C -2.4862 -3.3430 0.9964
H 0.6610 -3.0508 1.8517
C 1.3593 1.9139 -1.3854

Rotational constants (GHz): 1.240, 0.233, 0.220

## O=C(Cc1ccncc1)SCCCl, C9H10ClNOS

23
O=C(Cc1ccncc1)SCCCl
H -0.6367 1.3379 -2.0618
H 2.5884 0.0282 -0.5930
C -1.6901 -2.5048 1.0811
C -0.3395 -0.6583 -1.3164
N 2.1546 2.4726 1.6866
H 0.8818 0.5524 -2.5427
H -0.6268 -2.2909 1.1166
H 0.5497 3.7499 1.8026
S -2.0592 -0.6441 -0.8887
H 3.6475 1.0938 1.3788
C 0.3073 2.3980 0.1507
H -2.2212 -1.8690 1.7826
C 0.8802 1.3410 -0.5458
H -1.6833 -2.9879 -1.0180
C 0.9792 2.9256 1.2481
H -3.2867 -2.5878 -0.3698
H -0.6473 2.8081 -0.1496
C 0.1831 0.7068 -1.7217
O 0.3547 -1.6418 -1.2544
C 2.6948 1.4529 1.0121
Cl -1.9106 -4.1915 1.6239
C -2.2263 -2.3498 -0.3250
C 2.1064 0.8587 -0.0963

Rotational constants (GHz): 1.007, 0.296, 0.267

## O=C(Cc1ccncc1)SCCO, C9H11NO2S

24
O=C(Cc1ccncc1)SCCO
C 2.0686 -0.0849 0.8670
S -1.7982 1.0334 -0.8162
H 2.5658 0.1390 -0.0667
H 3.3196 -1.7664 1.3287
N 1.9146 -1.5016 2.8053
H -2.2143 -1.6987 -0.7397
H -0.2934 2.3770 1.0253
H 0.4287 -1.0481 4.1493
C 0.4854 1.8444 0.4811
C -1.5866 -1.1556 -2.4891
H -0.5289 -1.2523 -2.2362
H -1.7309 -1.5379 -3.4986
C 0.3891 0.3306 2.5020
C 2.4855 -1.1548 1.6474
C -0.0526 1.3353 -0.8423
H -3.0456 0.4157 -2.7053
H -1.3887 0.8950 -3.1507
O 0.6477 1.1253 -1.8019
C -1.9907 0.3078 -2.4594
C 0.8840 -0.7590 3.2108
H -0.4528 0.8904 2.8859
H 1.2971 2.5333 0.2499
O -2.3958 -1.9532 -1.6480
C 0.9925 0.6852 1.3015

Rotational constants (GHz): 1.138, 0.411, 0.375

## O=C(Cc1ccncc1)SCO, C8H9NO2S

21
O=C(Cc1ccncc1)SCO
C -1.0396 -1.7771 0.1070
C -0.1712 -0.9950 0.8627
C 1.2183 0.2653 -0.7367
O 2.1048 2.3757 -2.8491
C 1.1933 2.7108 -1.8563
S 1.5385 1.9244 -0.2433
H -2.3814 -0.2529 3.3101
H -3.0300 -2.5712 -0.0117
H 1.6868 -1.6529 0.0142
H 0.1720 2.4348 -2.1173
C -0.6626 -0.4322 2.0345
N -2.8208 -1.4307 1.6851
H 1.2573 3.7797 -1.6744
C -1.9812 -0.6792 2.3994
C 1.2395 -0.7379 0.3996
H -0.7116 -2.2298 -0.8184
H 1.9398 1.4502 -3.0600
C -2.3396 -1.9629 0.5579
H 1.8452 -0.3580 1.2208
H -0.0335 0.1884 2.6580
O 0.9760 -0.0494 -1.8821

Rotational constants (GHz): 1.937, 0.413, 0.389